**Calculated geometry and vibrations (isolated molecules, Å, at the energy minimum)**

C[C@@H](n1ccc2c1CCSCC2)[C@]1(N(C)C)CCCCOC1, C18H30N2OS

Frequencies (harmonic, cm-1): 22, 34, 45, 70, 88, 117, 124, 151, 172, 177, 208, 218, 229, 249, 260, 279, 284, 294, 306, 314, 316, 338, 347, 362, 372, 380, 397, 446, 456, 461, 476, 506, 518, 570, 622, 628, 644, 671, 676, 688, 702, 717, 727, 743, 805, 833, 843, 874, 879, 886, 913, 921, 952, 968, 974, 985, 994, 1016, 1034, 1037, 1049, 1053, 1068, 1077, 1083, 1092, 1115, 1118, 1140, 1142, 1158, 1178, 1182, 1187, 1190, 1193, 1222, 1239, 1243, 1252, 1262, 1276, 1301, 1309, 1312, 1323, 1324, 1332, 1337, 1342, 1365, 1376, 1379, 1388, 1399, 1402, 1405, 1413, 1418, 1439, 1452, 1463, 1472, 1478, 1486, 1489, 1492, 1494, 1497, 1499, 1506, 1508, 1509, 1511, 1513, 1519, 1526, 1528, 1538, 1611, 2979, 2990, 3000, 3002, 3033, 3039, 3040, 3041, 3046, 3051, 3052, 3059, 3069, 3071, 3076, 3077, 3078, 3093, 3097, 3102, 3107, 3113, 3114, 3122, 3122, 3135, 3142, 3143, 3236, 3280
Zero-point energy: 1220 kJ/mol
Entropy at 298.15 K (vibrations below 60 cm^-1 counted as 60): 623.6 J/(mol K)
Rotational constants (GHz): 0.484, 0.161, 0.151

52
C[C@@H](n1ccc2c1CCSCC2)[C@]1(N(C)C)CCCCOC1 C18H30N2OS
C 1.6090 1.8205 -1.4998
C 0.9938 0.6415 -0.7614
N 0.7506 0.9765 0.6406
C 0.0287 2.0518 1.0940
C -0.0736 1.9605 2.4578
C 0.6169 0.7876 2.8651
C 1.1224 0.1980 1.7212
C 2.0067 -0.9978 1.5563
C 2.4453 -1.6226 2.8751
S 3.4509 -0.5413 3.9150
C 2.2235 0.4778 4.8040
C 0.7937 0.3611 4.2912
C -0.2506 0.0244 -1.4903
N 0.3277 -0.7070 -2.6420
C -0.4843 -0.8566 -3.8406
C 0.8916 -2.0083 -2.3112
C -1.1885 1.1519 -1.9521
C -2.6554 0.8438 -2.2855
C -3.4664 0.3428 -1.0926
C -3.3093 -1.1584 -0.8815
O -2.0025 -1.6275 -1.1642
C -0.9793 -0.9038 -0.5058
H 0.9706 2.7012 -1.4714
H 1.7785 1.5445 -2.5381
H 2.5609 2.0816 -1.0402
H 1.7422 -0.1455 -0.7394
H -0.3296 2.8118 0.4249
H -0.5688 2.6659 3.1047
H 1.5118 -1.7761 0.9650
H 2.9083 -0.7114 1.0071
H 3.0977 -2.4700 2.6666
H 1.5992 -2.0102 3.4380
H 2.5637 1.5076 4.7063
H 2.2625 0.1993 5.8565
H 0.4256 -0.6518 4.4571
H 0.1736 1.0066 4.9168
H -1.3443 -1.5218 -3.7003
H -0.8326 0.1057 -4.2026
H 0.1513 -1.2834 -4.6167
H 1.4887 -2.3486 -3.1567
H 1.5535 -1.9508 -1.4493
H 0.1235 -2.7655 -2.1074
H -0.7254 1.6589 -2.7992
H -1.2188 1.8841 -1.1445
H -2.7444 0.1332 -3.1053
H -3.0918 1.7814 -2.6356
H -3.1722 0.8927 -0.1958
H -4.5280 0.5472 -1.2435
H -3.9537 -1.7018 -1.5717
H -3.5955 -1.4340 0.1395
H -1.3740 -0.3315 0.3370
H -0.2834 -1.6344 -0.0950

Nc1ccc(C(=O)Cc2ccccc2)cc1, C14H13NO

Frequencies (harmonic, cm-1): 22, 33, 53, 97, 107, 162, 223, 275, 309, 327, 352, 380, 411, 416, 463, 468, 492, 534, 566, 590, 628, 647, 684, 704, 717, 746, 776, 824, 836, 847, 862, 865, 928, 950, 965, 991, 995, 1007, 1018, 1028, 1051, 1061, 1090, 1101, 1145, 1171, 1176, 1199, 1203, 1221, 1296, 1310, 1319, 1333, 1344, 1362, 1369, 1469, 1480, 1489, 1533, 1558, 1625, 1632, 1651, 1652, 1670, 1724, 3058, 3113, 3165, 3175, 3176, 3177, 3187, 3196, 3206, 3208, 3208, 3578, 3685
Zero-point energy: 620 kJ/mol
Entropy at 298.15 K (vibrations below 60 cm^-1 counted as 60): 485.1 J/(mol K)
Rotational constants (GHz): 0.930, 0.315, 0.269

29
Nc1ccc(C(=O)Cc2ccccc2)cc1 C14H13NO
N -2.8341 1.2304 3.6018
C -1.8772 1.2730 2.5982
C -1.0497 0.1735 2.3569
C -0.0572 0.2420 1.3923
C 0.1343 1.4035 0.6415
C 1.1769 1.5224 -0.4062
O 1.2692 2.5245 -1.0924
C 2.1270 0.3594 -0.6371
C 1.4590 -0.7753 -1.3791
C 1.5953 -2.0918 -0.9435
C 0.9924 -3.1367 -1.6361
C 0.2412 -2.8737 -2.7753
C 0.0999 -1.5622 -3.2178
C 0.7049 -0.5202 -2.5252
C -0.6994 2.4997 0.8854
C -1.6865 2.4415 1.8494
H -3.1526 0.3106 3.8528
H -3.5914 1.8836 3.4997
H -1.1876 -0.7347 2.9289
H 0.5567 -0.6296 1.2164
H 2.9553 0.7550 -1.2235
H 2.5217 -0.0035 0.3121
H 2.1814 -2.3012 -0.0571
H 1.1099 -4.1525 -1.2855
H -0.2301 -3.6831 -3.3144
H -0.4821 -1.3498 -4.1035
H 0.5933 0.4989 -2.8730
H -0.5515 3.3962 0.3002
H -2.3191 3.3002 2.0342

OC[C@@H]1CN1c1ccco1, C7H9NO2

Frequencies (harmonic, cm-1): 41, 92, 116, 198, 239, 290, 429, 436, 493, 604, 610, 667, 683, 736, 786, 822, 864, 877, 897, 922, 966, 995, 1026, 1052, 1099, 1106, 1134, 1141, 1153, 1186, 1222, 1249, 1258, 1306, 1369, 1415, 1428, 1455, 1505, 1518, 1555, 1657, 3011, 3092, 3140, 3167, 3242, 3262, 3278, 3294, 3761
Zero-point energy: 406 kJ/mol
Entropy at 298.15 K (vibrations below 60 cm^-1 counted as 60): 388.9 J/(mol K)
Rotational constants (GHz): 3.921, 0.756, 0.706

19
OC[C@@H]1CN1c1ccco1 C7H9NO2
O -0.1920 -2.3971 -2.1518
C 0.2342 -1.0909 -2.4642
C 0.7080 -0.3520 -1.2391
C 1.3830 -1.0527 -0.1291
N -0.0450 -0.6860 -0.0206
C -0.3753 0.3527 0.8481
C -1.4411 0.4987 1.6711
C -1.2606 1.7562 2.3358
C -0.1028 2.2724 1.8638
O 0.4600 1.4293 0.9488
H -0.7189 -2.3144 -1.3484
H 1.0486 -1.1796 -3.1824
H -0.5717 -0.5174 -2.9335
H 0.9571 0.6928 -1.3751
H 1.5557 -2.1159 -0.2018
H 2.0744 -0.4803 0.4721
H -2.2439 -0.2063 1.7841
H -1.9076 2.2108 3.0642
H 0.4378 3.1795 2.0581

CC(=O)O/C=C/C=C/C(F)(F)F, C7H7F3O2

Frequencies (harmonic, cm-1): 27, 47, 61, 76, 81, 151, 171, 185, 230, 304, 342, 415, 437, 456, 520, 582, 590, 596, 655, 697, 827, 880, 881, 920, 951, 1012, 1012, 1072, 1126, 1167, 1172, 1211, 1250, 1265, 1309, 1320, 1334, 1372, 1412, 1479, 1487, 1688, 1727, 1829, 3068, 3143, 3179, 3187, 3188, 3199, 3222
Zero-point energy: 350 kJ/mol
Entropy at 298.15 K (vibrations below 60 cm^-1 counted as 60): 472.3 J/(mol K)
Rotational constants (GHz): 3.401, 0.247, 0.240

19
CC(=O)O/C=C/C=C/C(F)(F)F C7H7F3O2
C 3.8721 1.7527 -0.8035
C 3.0323 0.6794 -0.1897
O 3.4203 -0.2609 0.4421
O 1.7090 0.9178 -0.4499
C 0.8046 0.0153 0.0479
C -0.4992 0.2063 -0.1672
C -1.4875 -0.7222 0.3361
C -2.8008 -0.5656 0.1442
C -3.8136 -1.5230 0.6619
F -3.2706 -2.5456 1.3276
F -4.6751 -0.9191 1.4945
F -4.5481 -2.0419 -0.3336
H 3.5844 2.7178 -0.3919
H 3.6958 1.7845 -1.8765
H 4.9174 1.5540 -0.5993
H 1.2270 -0.8144 0.5950
H -0.8280 1.0712 -0.7283
H -1.1322 -1.5808 0.8920
H -3.2077 0.2744 -0.4015

C=C[C@@H](O/C=C\C#CC)P(C)C, C10H15OP

Frequencies (harmonic, cm-1): 10, 13, 41, 60, 67, 106, 136, 174, 177, 191, 206, 225, 251, 258, 308, 324, 341, 384, 412, 550, 564, 614, 687, 691, 732, 734, 784, 822, 842, 894, 915, 919, 945, 954, 975, 1017, 1023, 1054, 1056, 1093, 1150, 1189, 1221, 1276, 1313, 1315, 1328, 1350, 1418, 1435, 1449, 1463, 1473, 1475, 1485, 1491, 1492, 1681, 1689, 2298, 2989, 3034, 3037, 3045, 3117, 3120, 3124, 3128, 3130, 3134, 3153, 3166, 3173, 3206, 3249
Zero-point energy: 582 kJ/mol
Entropy at 298.15 K (vibrations below 60 cm^-1 counted as 60): 529.3 J/(mol K)
Rotational constants (GHz): 1.012, 0.479, 0.404

27
C=C[C@@H](O/C=C\C#CC)P(C)C C10H15OP
C -0.0859 -2.1469 -2.1385
C -1.2383 -2.0382 -1.4795
C -1.4296 -1.2229 -0.2390
O -0.2003 -0.7130 0.2668
C 0.5610 -1.6023 0.9439
C 1.7609 -1.2676 1.4382
C 2.3403 0.0211 1.2844
C 2.8430 1.1137 1.1608
C 3.4487 2.4325 1.0117
P -2.6118 0.1800 -0.5688
C -1.4993 1.2696 -1.5363
C -2.5163 1.0061 1.0662
H 0.8090 -1.6506 -1.7905
H -0.0197 -2.7392 -3.0390
H -2.1293 -2.5363 -1.8440
H -1.9104 -1.8373 0.5333
H 0.1492 -2.5964 1.0672
H 2.3070 -2.0252 1.9802
H 4.4277 2.3573 0.5416
H 2.8242 3.0757 0.3944
H 3.5751 2.9116 1.9813
H -1.2850 0.8080 -2.4989
H -0.5642 1.4574 -1.0103
H -2.0129 2.2130 -1.7185
H -3.0568 1.9504 1.0132
H -1.4847 1.1937 1.3606
H -3.0015 0.3857 1.8193